Calculated reaction enthalpies from bond strengths (isolated molecules, 298.15 K, bond dissociation enthalpies in kJ/mol, machine-learned potential, ±1.9 kJ/mol)

CC(=C=O)CCl + water (O) → O=C=C(CO)CCl + hydrogen ([H][H]); broken C-H in CC(=C=O)CCl 384.2, O-H in water (O) 496.4; formed C-O in O=C=C(CO)CCl 355.7, H-H in hydrogen ([H][H]) 435.4; ΔH 880.6 - 791.1 = 89.5 kJ/mol

CC(=C=O)CO + hydrogen peroxide (OO) → CC(O)=C=O + OCO; broken C-C in CC(=C=O)CO 363.9, O-O in hydrogen peroxide (OO) 209.5; formed C-O in CC(O)=C=O 363.1, C-O in OCO 412.8; ΔH 573.4 - 775.9 = -202.5 kJ/mol

CC(=C=O)P(C)C + hydrogen bromide (Br) → CC(Br)=C=O + CPC; broken C-P in CC(=C=O)P(C)C 322.8, Br-H in hydrogen bromide (Br) 364.7; formed C-Br in CC(Br)=C=O 270.8, P-H in CPC 335.3; ΔH 687.5 - 606.1 = 81.4 kJ/mol